**Vibrations (computed, gas phase, harmonic)**

CC[C@@H]1C[C@H](N(C)C)C(=O)O1, C8H15NO2:

Harmonic vibrations (cm^-1): 51, 86, 102, 120, 176, 203, 226, 239, 243, 292, 320, 383, 413, 449, 491, 533, 594, 636, 705, 799, 816, 864, 922, 969, 996, 1029, 1052, 1071, 1088, 1122, 1132, 1147, 1155, 1191, 1204, 1214, 1231, 1294, 1301, 1314, 1329, 1352, 1379, 1404, 1420, 1431, 1444, 1474, 1482, 1489, 1497, 1507, 1508, 1517, 1518, 1532, 1835, 2996, 3004, 3021, 3031, 3035, 3044, 3069, 3080, 3083, 3091, 3116, 3118, 3126, 3135, 3136
Zero-point energy: 6.223 eV
Entropy at 298.15 K (vibrations below 60 cm^-1 counted as 60): 443.1 J/(mol K)
Rotational constants (GHz): 2.395, 0.645, 0.581

CC[C@@H]1C[C@@H](N)OC1=O, C6H11NO2:

Harmonic vibrations (cm^-1): 79, 99, 112, 172, 236, 297, 322, 370, 417, 460, 558, 582, 698, 741, 781, 820, 841, 903, 938, 961, 990, 1017, 1076, 1099, 1147, 1167, 1178, 1211, 1271, 1287, 1310, 1334, 1359, 1386, 1397, 1421, 1449, 1496, 1502, 1510, 1515, 1672, 1841, 3019, 3035, 3042, 3066, 3090, 3112, 3121, 3129, 3141, 3516, 3607
Zero-point energy: 4.705 eV
Entropy at 298.15 K (vibrations below 60 cm^-1 counted as 60): 390.1 J/(mol K)
Rotational constants (GHz): 2.407, 1.300, 0.932

CC[C@@H]1C[C@H](N)OC1=O, C6H11NO2:

Harmonic vibrations (cm^-1): 81, 98, 121, 172, 238, 311, 342, 363, 395, 503, 540, 585, 631, 704, 784, 820, 831, 905, 955, 972, 998, 1026, 1074, 1102, 1168, 1188, 1194, 1215, 1262, 1294, 1312, 1334, 1361, 1374, 1400, 1421, 1464, 1495, 1500, 1510, 1515, 1675, 1840, 3019, 3036, 3039, 3043, 3077, 3091, 3113, 3121, 3134, 3523, 3614
Zero-point energy: 4.704 eV
Entropy at 298.15 K (vibrations below 60 cm^-1 counted as 60): 389.5 J/(mol K)
Rotational constants (GHz): 2.449, 1.248, 0.881

CC[C@@H]1C[C@@H](NC(C)=O)C(=O)O1, C8H13NO3:

Harmonic vibrations (cm^-1): 35, 52, 69, 83, 105, 120, 160, 225, 241, 253, 310, 408, 434, 449, 498, 543, 578, 636, 674, 704, 719, 805, 852, 858, 949, 981, 1002, 1016, 1026, 1050, 1062, 1078, 1127, 1149, 1195, 1215, 1228, 1267, 1292, 1307, 1327, 1334, 1380, 1403, 1412, 1421, 1423, 1480, 1485, 1494, 1504, 1507, 1517, 1541, 1747, 1839, 3025, 3035, 3045, 3060, 3072, 3075, 3096, 3120, 3135, 3140, 3152, 3159, 3604
Zero-point energy: 5.721 eV
Entropy at 298.15 K (vibrations below 60 cm^-1 counted as 60): 470.4 J/(mol K)
Rotational constants (GHz): 1.884, 0.520, 0.435

CC[C@@H]1C[C@@H](NC(C)=O)OC1=O, C8H13NO3:

Harmonic vibrations (cm^-1): 33, 44, 75, 88, 107, 134, 169, 198, 241, 299, 342, 388, 413, 475, 499, 563, 596, 630, 684, 711, 753, 787, 827, 876, 928, 951, 985, 1011, 1030, 1060, 1062, 1090, 1123, 1153, 1171, 1198, 1241, 1273, 1287, 1310, 1334, 1342, 1373, 1390, 1406, 1420, 1425, 1480, 1490, 1497, 1501, 1509, 1515, 1560, 1767, 1850, 3032, 3036, 3059, 3062, 3085, 3095, 3106, 3112, 3120, 3139, 3150, 3161, 3647
Zero-point energy: 5.732 eV
Entropy at 298.15 K (vibrations below 60 cm^-1 counted as 60): 466.0 J/(mol K)
Rotational constants (GHz): 1.560, 0.608, 0.540

CC[C@@H]1C[C@@H](O)OC1=O, C6H10O3:

Harmonic vibrations (cm^-1): 81, 99, 121, 173, 238, 311, 348, 371, 421, 500, 558, 593, 706, 782, 802, 827, 909, 945, 961, 1004, 1041, 1076, 1094, 1139, 1168, 1189, 1225, 1250, 1284, 1308, 1335, 1360, 1395, 1403, 1422, 1452, 1492, 1500, 1510, 1515, 1857, 3036, 3038, 3051, 3067, 3091, 3099, 3114, 3121, 3148, 3831
Zero-point energy: 4.362 eV
Entropy at 298.15 K (vibrations below 60 cm^-1 counted as 60): 386.5 J/(mol K)
Rotational constants (GHz): 2.431, 1.317, 0.948